Isomers of C14H17F2NS2, calculated (isolated molecules, 298.15 K, ±1.2 kJ/mol)

isomer	ΔH relative to the lowest isomer listed (kJ/mol)
CS[C@H]1CSCC[C@]1(/N=C/c1ccccc1)C(F)F	0.0
CS[C@H]1CSCC[C@@]1(/N=C/c1ccccc1)C(F)F	1.7
CS[C@H]1CSCC[C@]1(/N=C\c1ccccc1)C(F)F	28.9
CS[C@H]1CSCC[C@@]1(/N=C\c1ccccc1)C(F)F	38.3